## Reaction enthalpies from bond strengths (calculated, gas phase, 298.15 K, bond dissociation enthalpies in kJ/mol, machine-learned potential, ±2 kJ/mol)

O=C(O)CC(O)c1ccccc1 + OO → O=C(O)CC(O)(O)c1ccccc1 + O; broken C-H in O=C(O)CC(O)c1ccccc1 350.9, O-O in OO 209.5; formed C-O in O=C(O)CC(O)(O)c1ccccc1 373.9, H-O in O 496.4; ΔH 560.4 - 870.3 = -309.9 kJ/mol